Bond lengths and angles (computed, isolated molecules, atoms numbered as in the SMILES, hydrogens last)

**C[Si](C)(C)C/C(O)=C\CC(=O)O**

| bond | length (Å) |
| --- | --- |
| C1-Si2 | 1.866 |
| Si2-C3 | 1.865 |
| Si2-C4 | 1.866 |
| Si2-C5 | 1.899 |
| C5-C6 | 1.484 |
| C6-O7 | 1.371 |
| C6=C8 | 1.340 |
| C8-C9 | 1.506 |
| C9-C10 | 1.505 |
| C10=O11 | 1.205 |
| C10-O12 | 1.348 |

| angle | value (degrees) |
| --- | --- |
| C1-Si2-C3 | 110.1 |
| C1-Si2-C4 | 110.3 |
| C1-Si2-C5 | 107.2 |
| C3-Si2-C4 | 110.2 |
| C3-Si2-C5 | 109.7 |
| C4-Si2-C5 | 109.3 |
| Si2-C5-C6 | 113.0 |
| C5-C6-O7 | 111.0 |
| C5-C6-C8 | 127.1 |
| O7-C6-C8 | 121.8 |
| C6-C8-C9 | 123.8 |
| C8-C9-C10 | 110.4 |
| C9-C10-O11 | 125.4 |
| C9-C10-O12 | 112.1 |

**C[Si](C)(C)C/C(O)=C/O**

| bond | length (Å) |
| --- | --- |
| C1-Si2 | 1.870 |
| Si2-C3 | 1.866 |
| Si2-C4 | 1.864 |
| Si2-C5 | 1.893 |
| C5-C6 | 1.484 |
| C6-O7 | 1.367 |
| C6=C8 | 1.335 |
| C8-O9 | 1.391 |

| angle | value (degrees) |
| --- | --- |
| C1-Si2-C3 | 110.3 |
| C1-Si2-C4 | 109.6 |
| C1-Si2-C5 | 107.5 |
| C3-Si2-C4 | 110.5 |
| C3-Si2-C5 | 108.4 |
| C4-Si2-C5 | 110.5 |
| Si2-C5-C6 | 113.6 |
| C5-C6-O7 | 113.9 |
| C5-C6-C8 | 125.6 |
| O7-C6-C8 | 120.5 |
| C6-C8-O9 | 118.1 |